Computed reaction enthalpies from bond strengths (gas phase, 298.15 K, bond dissociation enthalpies in kJ/mol, ±2 kJ/mol):

CS(=O)(=O)CSSCCF + hydrogen chloride (Cl) → CS(=O)(=O)CSSCCl + fluoromethane (CF): ΔH 39 kJ/mol
  broken: C-C in CS(=O)(=O)CSSCCF 357, Cl-H in hydrogen chloride (Cl) 431
  formed: C-Cl in CS(=O)(=O)CSSCCl 326, C-H in fluoromethane (CF) 423